Conformers of Cc1nncc(C(=O)NC(C)(C)CS(=O)(=O)c2nnno2)n1, calculated (isolated molecules, atoms numbered as in the SMILES, hydrogens last, from a machine-learned potential, ±0.1 kcal/mol)

| conformer | shape | ΔE (kcal/mol) |
| --- | --- | --- |
| 1 | C5-C6-C7-O8 0°; C6-C7-N9-C10 178°; C7-N9-C10-C11 180°; N9-C10-C13-S14 50°; C10-C13-S14-O15 24° | 0.00 |
| 2 | C5-C6-C7-O8 3°; C6-C7-N9-C10 -174°; C7-N9-C10-C11 178°; N9-C10-C13-S14 64°; C10-C13-S14-O15 -163° | 1.28 |
| 3 | C5-C6-C7-O8 -1°; C6-C7-N9-C10 171°; C7-N9-C10-C11 -173°; N9-C10-C13-S14 -60°; C10-C13-S14-O15 -73° | 1.54 |
| 4 | C5-C6-C7-O8 3°; C6-C7-N9-C10 -173°; C7-N9-C10-C11 -64°; N9-C10-C13-S14 65°; C10-C13-S14-O15 -171° | 2.49 |
| 5 | C5-C6-C7-O8 -2°; C6-C7-N9-C10 -178°; C7-N9-C10-C11 60°; N9-C10-C13-S14 172°; C10-C13-S14-O15 33° | 3.27 |